Conformers of FC[C@@H]1N[C@@H]1Cc1ccccc1 (computed, gas phase, atoms numbered as in the SMILES, hydrogens last, ±0.4 kJ/mol)

conformer  shape                                                   ΔE (kJ/mol)
1          F1-C2-C3-N4 153°; N4-C5-C6-C7 84°; C5-C6-C7-C8 105°     0.00
2          F1-C2-C3-N4 159°; N4-C5-C6-C7 -171°; C5-C6-C7-C8 -105°  0.49
3          F1-C2-C3-N4 161°; N4-C5-C6-C7 -169°; C5-C6-C7-C8 79°    0.64
4          F1-C2-C3-N4 -88°; N4-C5-C6-C7 85°; C5-C6-C7-C8 104°     2.11
5          F1-C2-C3-N4 -86°; N4-C5-C6-C7 -156°; C5-C6-C7-C8 101°   3.20